**Geometry, computed (isolated molecules, Å, at the energy minimum)**

**methoxycyclohexane (COC1CCCCC1), C7H14O**

22
COC1CCCCC1 C7H14O
C -1.5423 2.4600 -0.8677
O -0.2341 1.9496 -0.7632
C -0.1907 0.5571 -0.4993
C 1.2212 0.0907 -0.7984
C 1.3804 -1.4016 -0.5248
C 0.9891 -1.7434 0.9084
C -0.4293 -1.2718 1.2066
C -0.5787 0.2233 0.9359
H -1.4556 3.5040 -1.1557
H -2.0866 2.4019 0.0778
H -2.1125 1.9240 -1.6335
H -0.8867 0.0460 -1.1826
H 1.9073 0.6616 -0.1670
H 1.4619 0.3274 -1.8348
H 2.4074 -1.7093 -0.7244
H 0.7433 -1.9654 -1.2129
H 1.6818 -1.2512 1.5975
H 1.0772 -2.8169 1.0804
H -1.1318 -1.8250 0.5757
H -0.6966 -1.4912 2.2410
H -1.6023 0.5393 1.1395
H 0.0776 0.7908 1.6016

Rotational constants (GHz): 4.008, 1.376, 1.110

**N#CBCC(N)=O, C3H5BN2O**

12
N#CBCC(N)=O C3H5BN2O
N 2.3926 2.9139 0.4805
C 1.5377 2.2371 0.0844
B 0.4075 1.3243 -0.4230
C 0.4929 -0.2011 -0.1312
C -0.8090 -0.9329 -0.3619
N -1.3366 -1.5455 0.7304
O -1.3557 -0.9394 -1.4453
H -0.4690 1.8079 -1.0520
H 1.1843 -0.5541 -0.9106
H 0.9713 -0.4248 0.8223
H -2.1808 -2.0749 0.6127
H -0.8351 -1.6106 1.5938

Rotational constants (GHz): 8.284, 1.143, 1.049